Bond dissociation enthalpies, calculated (gas phase, 298.15 K, from a machine-learned potential, ±2 kJ/mol):

**N#CCOCC1CC1**

bond: radicals formed | bond dissociation enthalpy (kJ/mol)
C-C: [C]#N + [CH2]OCC1CC1 | 479
C-O: [CH2]C#N + [O]CC1CC1 | 315
C-O: N#CC[O] + [CH2]C1CC1 | 361
C-C: [CH2]OCC#N + [CH]1CC1 | 410
C-H: N#C[CH]OCC1CC1 + [H] (hydrogen atom) | 363
C-H: N#CCO[CH]C1CC1 + [H] (hydrogen atom) | 401
C-H: N#CCOC[C]1CC1 + [H] (hydrogen atom) | 451
C-H: N#CCOCC1[CH]C1 + [H] (hydrogen atom) | 457

**COC(C)(C)C**

C-O: [CH3] (methyl radical) + CC(C)(C)[O] | 345
C-O: C[O] (methoxy radical) + C[C](C)C (tert-butyl radical) | 356
C-C: CO[C](C)C + [CH3] (methyl radical) | 357
C-H: [CH2]OC(C)(C)C + [H] (hydrogen atom) | 398
C-H: [CH2]C(C)(C)OC + [H] (hydrogen atom) | 427

**NCC=CC(=O)CCO**

C-N: [NH2] (amino radical) + [CH2]C=CC(=O)CCO | 286
C-C: [CH2]N + [CH]=CC(=O)CCO | 396
C-C: [CH]=CCN + O=[C]CCO | 411
C-C: NCC=C[C]=O + [CH2]CO | 360
C-C: [CH2]C(=O)C=CCN + [CH2]O | 348
C-O: [CH2]CC(=O)C=CCN + [OH] (hydroxyl radical) | 403
N-H: [NH]CC=CC(=O)CCO + [H] (hydrogen atom) | 419
C-H: N[CH]C=CC(=O)CCO + [H] (hydrogen atom) | 302
C-H: NC[C]=CC(=O)CCO + [H] (hydrogen atom) | 449
C-H: NCC=[C]C(=O)CCO + [H] (hydrogen atom) | 444
C-H: NCC=CC(=O)[CH]CO + [H] (hydrogen atom) | 393
C-H: NCC=CC(=O)C[CH]O + [H] (hydrogen atom) | 396
O-H: NCC=CC(=O)CC[O] + [H] (hydrogen atom) | 451

**O=C(O)COC(=O)CS**

C-O: O=[C]COC(=O)CS + [OH] (hydroxyl radical) | 458
C-C: O=[C]O + [CH2]OC(=O)CS | 377
C-O: [CH2]C(=O)O + [O]C(=O)CS | 348
C-O: [O]CC(=O)O + O=[C]CS | 419
C-C: O=[C]OCC(=O)O + [CH2]S | 365
C-S: [CH2]C(=O)OCC(=O)O + [SH] (sulfanyl radical) | 290
O-H: [O]C(=O)COC(=O)CS + [H] (hydrogen atom) | 468
C-H: O=C(O)[CH]OC(=O)CS + [H] (hydrogen atom) | 390
C-H: O=C(O)COC(=O)[CH]S + [H] (hydrogen atom) | 353
S-H: O=C(O)COC(=O)C[S] + [H] (hydrogen atom) | 368